Reaction enthalpies from bond strengths, calculated (isolated molecules, 298.15 K, bond dissociation enthalpies in kcal/mol, from a machine-learned potential, ±0.6 kcal/mol):

CCCC(O)CC(N)=O + C (methane) → CCCC(O)CC(=O)NC + [H][H] (hydrogen)
Broken: N-H in CCCC(O)CC(N)=O 112.5, C-H in C (methane) 104.7
Formed: N-C in CCCC(O)CC(=O)NC 95.7, H-H in [H][H] (hydrogen) 104.1
ΔH = 217.2 - 199.8 = 17.4 kcal/mol

COC(=O)c1ccc(OC(C)=O)s1 + N (ammonia) → CC(=O)Oc1ccc(N)s1 + COC=O (methyl formate)
Broken: C-C in COC(=O)c1ccc(OC(C)=O)s1 114.0, N-H in N (ammonia) 107.2
Formed: C-N in CC(=O)Oc1ccc(N)s1 104.0, C-H in COC=O (methyl formate) 99.4
ΔH = 221.2 - 203.4 = 17.8 kcal/mol

CC(=O)CC(c1ccccc1)c1ccncc1 + C (methane) → CC(C)=O (acetone) + CC(c1ccccc1)c1ccncc1
Broken: C-C in CC(=O)CC(c1ccccc1)c1ccncc1 84.4, C-H in C (methane) 104.7
Formed: C-C in CC(C)=O (acetone) 84.2, C-H in CC(c1ccccc1)c1ccncc1 102.1
ΔH = 189.1 - 186.3 = 2.8 kcal/mol